**Isomers (calculated, isolated molecules, 298.15 K, ±1 kJ/mol)**

**C15H13F3**

isomer: enthalpy above the lowest of these (kJ/mol)
C#C[C@@H]1C=CCC[C@H]1c1ccc(C(F)(F)F)cc1: 0.0
C#C[C@@H]1C=CCC[C@@H]1c1ccc(C(F)(F)F)cc1: 2.5

**C9H18**

CC(C)[C@@H]1CCC[C@@H]1C: 2.9
CC(C)[C@@H]1CCC[C@H]1C: 0.0